## Geometry (computed, isolated molecules, Å, at the energy minimum)

44
C13H23F2NO4S
H -1.3615 1.5540 -2.4418
O -2.8366 -2.6989 -1.3062
H -3.5348 0.9708 -3.2865
H -2.1172 1.2222 0.9743
H -3.8250 -0.6867 0.0756
H 3.4202 2.4637 1.5670
H -2.0545 2.3478 -1.0298
H 2.7487 -2.2846 -0.6041
H 2.9934 -1.6903 1.0066
H 4.5622 -0.5583 -0.4104
C 0.6566 -0.6624 1.5007
H 3.0311 -0.3770 2.5423
C -2.0343 0.1980 -0.8566
C 2.6806 0.6467 2.4156
H 2.8284 1.1248 3.3843
C 3.5502 1.3917 1.3980
O -1.5670 -0.2348 2.8346
H -1.3214 -0.4972 -1.2920
H 3.3649 -0.2957 -1.6558
C -3.5428 1.4274 -2.2977
C 3.2650 1.1232 -0.0753
H 3.8912 1.7965 -0.6642
C -3.5137 -1.6415 -1.7941
N -1.5640 0.5265 0.4905
C 1.1353 -1.0553 0.0995
F -4.7977 -1.9876 -2.0159
C 2.6325 -1.3991 0.0211
C -2.1447 1.4869 -1.6910
C 3.5137 -0.2962 -0.5730
H 4.6008 1.1759 1.6081
F -3.0094 -1.3383 -3.0309
S -1.1320 -0.6560 1.5415
H 2.2363 1.4136 -0.3033
H -2.4468 -2.4919 -0.4412
H 0.9237 1.4725 1.4341
C 1.1747 0.6464 2.1029
O -4.3014 0.6305 -1.3888
H -4.0276 2.3979 -2.3523
H 0.8993 -0.2514 -0.6019
H 0.5583 -1.9263 -0.2086
H 0.8831 -1.4836 2.1899
H 0.6210 0.8130 3.0252
C -3.4636 -0.3931 -0.9093
O -1.5751 -1.9237 1.0190

Structure: O=S(=O)(N[C@@H]1CCO[C@H]1C(O)(F)F)C1CCCCCCC1